## Computed proton affinities of FC(F)(F)CC(=S)c1ccc(C(F)(F)F)cc1 (isolated molecules, 298.15 K, from a machine-learned potential, ±0.6 kcal/mol)

ion formed: atom | proton affinity (kcal/mol)
FC(F)(F)CC(=[SH+])c1ccc(C(F)(F)F)cc1: S | 196.8